## Calculated bond dissociation enthalpies (isolated molecules, 298.15 K, some bonds left out, ±0.02 eV)

### CCC1CCC(=O)C(C(=O)OC)C1

bond	radicals formed	bond dissociation enthalpy (eV)
C-C	[CH3] (methyl radical) + [CH2]C1CCC(=O)C(C(=O)OC)C1	3.892
C-C	[CH2]C (ethyl radical) + COC(=O)C1C[CH]CCC1=O	3.820
C-C	CCC1C[CH]C(=O)CC1 + CO[C]=O	3.617
C-O	CCC1CCC(=O)C([C]=O)C1 + C[O] (methoxy radical)	4.342
C-O	CCC1CCC(=O)C(C([O])=O)C1 + [CH3] (methyl radical)	3.853
C-H	[CH2]CC1CCC(=O)C(C(=O)OC)C1 + [H] (hydrogen atom)	4.380
C-H	C[CH]C1CCC(=O)C(C(=O)OC)C1 + [H] (hydrogen atom)	4.286
C-H	CC[C]1CCC(=O)C(C(=O)OC)C1 + [H] (hydrogen atom)	4.231
C-H	CCC1[CH]CC(=O)C(C(=O)OC)C1 + [H] (hydrogen atom)	4.290
C-H	CCC1C[CH]C(=O)C(C(=O)OC)C1 + [H] (hydrogen atom)	3.979
C-H	CCC1CCC(=O)[C](C(=O)OC)C1 + [H] (hydrogen atom)	3.979
C-H	[CH2]OC(=O)C1CC(CC)CCC1=O + [H] (hydrogen atom)	4.325
C-H	CCC1[CH]C(C(=O)OC)C(=O)CC1 + [H] (hydrogen atom)	4.284

### CC(=O)Oc1ccc2cc(N(C)C)oc2c1

bond	radicals formed	bond dissociation enthalpy (eV)
C-C	[CH3] (methyl radical) + CN(C)c1cc2ccc(O[C]=O)cc2o1	4.018
C-O	C[C]=O (acetyl radical) + CN(C)c1cc2ccc([O])cc2o1	2.995
C-O	CC([O])=O + CN(C)c1cc2cc[c]cc2o1	4.326
C-N	CC(=O)Oc1ccc2c[c]oc2c1 + C[N]C	4.615
C-N	C[N]c1cc2ccc(OC(C)=O)cc2o1 + [CH3] (methyl radical)	2.696
C-H	[CH2]C(=O)Oc1ccc2cc(N(C)C)oc2c1 + [H] (hydrogen atom)	4.267
C-H	CC(=O)Oc1[c]cc2cc(N(C)C)oc2c1 + [H] (hydrogen atom)	4.959
C-H	CC(=O)Oc1c[c]c2cc(N(C)C)oc2c1 + [H] (hydrogen atom)	4.928
C-H	CC(=O)Oc1ccc2[c]c(N(C)C)oc2c1 + [H] (hydrogen atom)	5.229
C-H	[CH2]N(C)c1cc2ccc(OC(C)=O)cc2o1 + [H] (hydrogen atom)	3.994
C-H	CC(=O)Oc1[c]c2oc(N(C)C)cc2cc1 + [H] (hydrogen atom)	5.008

### Cc1ccc(C2CC2O)cc1

bond	radicals formed	bond dissociation enthalpy (eV)
C-C	[CH3] (methyl radical) + OC1CC1c1cc[c]cc1	4.484
C-C	Cc1cc[c]cc1 + OC1[CH]C1	4.883
C-O	Cc1ccc(C2[CH]C2)cc1 + [OH] (hydroxyl radical)	4.425
C-H	[CH2]c1ccc(C2CC2O)cc1 + [H] (hydrogen atom)	3.861
C-H	Cc1[c]cc(C2CC2O)cc1 + [H] (hydrogen atom)	4.872
C-H	Cc1c[c]c(C2CC2O)cc1 + [H] (hydrogen atom)	4.847
C-H	Cc1ccc([C]2CC2O)cc1 + [H] (hydrogen atom)	4.243
C-H	Cc1ccc(C2[CH]C2O)cc1 + [H] (hydrogen atom)	4.690
C-H	Cc1ccc(C2C[C]2O)cc1 + [H] (hydrogen atom)	4.430

### CC(=O)Oc1cc(O)no1

bond	radicals formed	bond dissociation enthalpy (eV)
C-C	[CH3] (methyl radical) + O=[C]Oc1cc(O)no1	4.189
C-O	C[C]=O (acetyl radical) + [O]c1cc(O)no1	2.804
C-O	CC([O])=O + Oc1c[c]on1	4.582
C-O	CC(=O)Oc1c[c]no1 + [OH] (hydroxyl radical)	5.086
C-H	[CH2]C(=O)Oc1cc(O)no1 + [H] (hydrogen atom)	4.261
C-H	CC(=O)Oc1[c]c(O)no1 + [H] (hydrogen atom)	5.338
O-H	CC(=O)Oc1cc([O])no1 + [H] (hydrogen atom)	4.014

### CC(=O)c1c[nH]c2cc(-c3ccccc3)ccc12

bond	radicals formed	bond dissociation enthalpy (eV)
C-C	[CH3] (methyl radical) + O=[C]c1c[nH]c2cc(-c3ccccc3)ccc12	3.655
C-C	C[C]=O (acetyl radical) + [c]1c[nH]c2cc(-c3ccccc3)ccc12	4.673
C-C	CC(=O)c1c[nH]c2c[c]ccc12 + [c]1ccccc1 (phenyl radical)	5.128
C-H	[CH2]C(=O)c1c[nH]c2cc(-c3ccccc3)ccc12 + [H] (hydrogen atom)	4.189
C-H	CC(=O)c1[c][nH]c2cc(-c3ccccc3)ccc12 + [H] (hydrogen atom)	5.147
N-H	CC(=O)C1=C[N]c2cc(-c3ccccc3)ccc21 + [H] (hydrogen atom)	4.016
C-H	CC(=O)c1c[nH]c2[c]c(-c3ccccc3)ccc12 + [H] (hydrogen atom)	4.925
C-H	CC(=O)c1c[nH]c2cc(-c3[c]cccc3)ccc12 + [H] (hydrogen atom)	4.880
C-H	CC(=O)c1c[nH]c2cc(-c3c[c]ccc3)ccc12 + [H] (hydrogen atom)	4.879
C-H	CC(=O)c1c[nH]c2cc(-c3cc[c]cc3)ccc12 + [H] (hydrogen atom)	4.897
C-H	CC(=O)c1c[nH]c2cc(-c3ccccc3)[c]cc12 + [H] (hydrogen atom)	4.888
C-H	CC(=O)c1c[nH]c2cc(-c3ccccc3)c[c]c12 + [H] (hydrogen atom)	4.905

### COCNC(=O)C[N+](=O)[O-]

bond	radicals formed	bond dissociation enthalpy (eV)
C-O	[CH3] (methyl radical) + [O]CNC(=O)C[N+](=O)[O-]	3.679
C-O	C[O] (methoxy radical) + [CH2]NC(=O)C[N+](=O)[O-]	3.572
C-N	[CH2]OC + [NH]C(=O)C[N+](=O)[O-]	4.289
C-N	COC[NH] + O=[C]C[N+](=O)[O-]	4.343
C-C	COCN[C]=O + [CH2][N+](=O)[O-]	3.685
C-H	[CH2]OCNC(=O)C[N+](=O)[O-] + [H] (hydrogen atom)	4.207
C-H	CO[CH]NC(=O)C[N+](=O)[O-] + [H] (hydrogen atom)	4.103
N-H	COC[N]C(=O)C[N+](=O)[O-] + [H] (hydrogen atom)	4.789
C-H	COCNC(=O)[CH][N+](=O)[O-] + [H] (hydrogen atom)	4.171
C-N	[CH2]C(=O)NCOC + O=[N+][O-]	2.372

### N#CCc1ccn[nH]1

bond	radicals formed	bond dissociation enthalpy (eV)
C-C	[C]#N + [CH2]c1ccn[nH]1	4.605
C-C	[CH2]C#N + [c]1ccn[nH]1	4.412
C-H	N#C[CH]c1ccn[nH]1 + [H] (hydrogen atom)	3.529
C-H	N#CCc1[c]cn[nH]1 + [H] (hydrogen atom)	5.232
C-H	N#CCc1c[c]n[nH]1 + [H] (hydrogen atom)	5.100
N-H	N#CCC1=CC=N[N]1 + [H] (hydrogen atom)	4.596